Computed reaction enthalpies from bond strengths (gas phase, 298.15 K, bond dissociation enthalpies in kJ/mol, ±2 kJ/mol):

CC(=O)CC(=O)CF + hydrogen peroxide, OO → OCF + CC(=O)CC(=O)O; broken C-C in CC(=O)CC(=O)CF 352.5, O-O in hydrogen peroxide, OO 209.5; formed C-O in OCF 431.5, C-O in CC(=O)CC(=O)O 456.8; ΔH 562.0 - 888.3 = -326.3 kJ/mol